# Bond dissociation enthalpy by substituent (computed, gas phase, 298.15 K, ±0.6 kcal/mol)

substituent	molecule	product	bond dissociation enthalpy (kcal/mol)
fluoro	CN(C)C1CCN(F)CC1	CN(C)[C]1CCN(F)CC1 + [H]	90.7
benzyl	CN(C)C1CCN(Cc2ccccc2)CC1	CN(C)[C]1CCN(Cc2ccccc2)CC1 + [H]	91.9
chloro	CN(C)C1CCN(Cl)CC1	CN(C)[C]1CCN(Cl)CC1 + [H]	91.8
carboxy	CN(C)C1CCN(C(=O)O)CC1	CN(C)[C]1CCN(C(=O)O)CC1 + [H]	91.7
acetyl	CC(=O)N1CCC(N(C)C)CC1	CC(=O)N1CC[C](N(C)C)CC1 + [H]	91.6
cyclopropyl	CN(C)C1CCN(C2CC2)CC1	CN(C)[C]1CCN(C2CC2)CC1 + [H]	92.0
mercapto	CN(C)C1CCN(S)CC1	CN(C)[C]1CCN(S)CC1 + [H]	91.9
formyl	CN(C)C1CCN(C=O)CC1	CN(C)[C]1CCN(C=O)CC1 + [H]	91.8
H	CN(C)C1CCNCC1	CN(C)[C]1CCNCC1 + [H]	91.8
isopropyl	CC(C)N1CCC(N(C)C)CC1	CC(C)N1CC[C](N(C)C)CC1 + [H]	90.4
acetoxy	CC(=O)ON1CCC(N(C)C)CC1	CC(=O)ON1CC[C](N(C)C)CC1 + [H]	91.8
methyl	CN1CCC(N(C)C)CC1	CN1CC[C](N(C)C)CC1 + [H]	91.9

substituent	molecule	product	bond dissociation enthalpy (kcal/mol)
benzyl	C=Cc1ccc(Cc2ccccc2)cc1	C=Cc1c[c]c(Cc2ccccc2)cc1 + [H]	112.7
cyano	C=Cc1ccc(C#N)cc1	C=Cc1c[c]c(C#N)cc1 + [H]	114.5
methoxycarbonyl	C=Cc1ccc(C(=O)OC)cc1	C=Cc1c[c]c(C(=O)OC)cc1 + [H]	113.6
chloro	C=Cc1ccc(Cl)cc1	C=Cc1c[c]c(Cl)cc1 + [H]	114.4
tert-butyl	C=Cc1ccc(C(C)(C)C)cc1	C=Cc1c[c]c(C(C)(C)C)cc1 + [H]	111.2
silyl	C=Cc1ccc([SiH3])cc1	C=Cc1c[c]c([SiH3])cc1 + [H]	111.2
vinyl	C=Cc1ccc(C=C)cc1	C=Cc1[c]cc(C=C)cc1 + [H]	112.1
hydroxy	C=Cc1ccc(O)cc1	C=Cc1c[c]c(O)cc1 + [H]	114.6
methyl	C=Cc1ccc(C)cc1	C=Cc1c[c]c(C)cc1 + [H]	112.5
acetoxy	C=Cc1ccc(OC(C)=O)cc1	C=Cc1c[c]c(OC(C)=O)cc1 + [H]	113.6
mercapto	C=Cc1ccc(S)cc1	C=Cc1c[c]c(S)cc1 + [H]	112.9